Distorted molecules: calculated positions (Å) and forces (kJ/mol/Å, ±0.9); atoms in the order of the SMILES, hydrogens last

## O=[N+]([O-])[C@@H]1CC[C@@H](Cc2ccccc2)C1

Energy above the relaxed shape: 284.8 kJ/mol

atom x y z Fx Fy Fz
O1 1.676 2.444 2.446 7.8 -169.9 240.3
N2 1.456 1.632 3.441 -290.6 24.6 -972.3
O3 1.649 1.791 4.527 266.4 208.1 858.7
C4 0.632 0.445 3.115 267.7 175.5 -773.3
C5 1.523 -0.467 2.141 140.1 -25.0 162.4
C6 0.683 -0.843 0.989 5.3 -176.8 -280.7
C7 -0.238 0.292 0.711 385.7 459.3 233.1
C8 -1.337 0.176 -0.183 -266.9 -493.9 -58.9
C9 -0.962 -0.160 -1.632 -119.5 -204.7 336.3
C10 -1.040 -1.488 -2.107 110.0 177.3 -92.1
C11 -0.596 -1.822 -3.345 11.7 120.0 -175.6
C12 -0.149 -0.814 -4.229 -28.6 72.2 180.5
C13 -0.115 0.459 -3.723 49.0 298.1 37.5
C14 -0.506 0.829 -2.366 122.4 150.7 -392.3
C15 -0.531 0.818 2.229 -148.5 -575.0 -114.8
H16 0.453 -0.071 3.899 -137.0 -266.4 540.0
H17 2.403 0.110 1.798 -56.9 -8.2 17.8
H18 1.950 -1.353 2.683 -49.7 75.0 -36.2
H19 1.308 -1.174 0.069 -83.3 74.3 135.8
H20 0.032 -1.709 1.137 9.9 -24.9 55.0
H21 0.388 1.185 0.304 -46.3 -131.1 48.8
H22 -1.960 0.993 -0.184 -123.2 204.4 9.6
H23 -2.015 -0.705 0.266 99.6 148.3 -106.8
H24 -1.353 -2.247 -1.515 -109.6 -187.4 192.8
H25 -0.692 -2.766 -3.793 -9.7 -140.5 12.7
H26 0.166 -0.938 -5.229 17.5 -58.2 -76.9
H27 0.247 1.314 -4.364 -40.2 -106.8 55.4
H28 -0.502 1.882 -2.018 18.8 -87.7 -36.8
H29 -1.387 0.081 2.540 104.6 147.9 -19.9
H30 -0.838 1.771 2.282 -106.5 320.8 19.5

## NC(=O)/C=N/C(=O)CCC(=O)O

Energy above the relaxed shape: 36.2 kJ/mol

atom x y z Fx Fy Fz
N1 -3.139 -2.202 0.358 -42.4 168.3 -12.9
C2 -1.891 -2.561 0.682 69.5 69.6 -9.1
O3 -1.528 -3.698 0.880 26.8 -31.6 17.0
C4 -0.897 -1.381 0.739 81.2 -474.5 68.9
N5 -1.274 -0.245 0.560 -110.2 442.3 -76.9
C6 -0.331 0.827 0.646 -93.2 -102.4 -85.4
O7 0.107 1.184 1.685 63.6 56.1 158.8
C8 -0.026 1.488 -0.649 73.5 52.9 -81.7
C9 1.447 1.958 -0.685 -139.1 128.4 -25.8
C10 2.360 0.830 -0.602 20.1 -398.3 109.0
O11 2.019 -0.367 -0.437 69.6 290.2 -61.3
O12 3.644 1.194 -0.617 45.6 -28.0 -20.8
H13 -3.856 -2.889 0.418 -31.9 -17.2 -2.9
H14 -3.358 -1.191 0.298 20.0 -128.9 7.9
H15 0.127 -1.679 0.955 9.8 -1.9 -1.9
H16 -0.193 0.803 -1.471 -13.3 -15.2 -8.2
H17 -0.704 2.338 -0.794 14.1 -11.0 13.2
H18 1.655 2.513 -1.620 -10.5 -16.9 50.3
H19 1.650 2.633 0.165 -0.8 -23.5 -38.6
H20 4.198 0.391 -0.547 -52.5 41.8 0.4

## C=CN[C@@H](C=C)[C@@H]1CO1

Energy above the relaxed shape: 78.6 kJ/mol

atom x y z Fx Fy Fz
C1 -1.943 -1.803 0.540 -27.9 -39.0 -344.6
C2 -1.455 -1.323 -0.631 -221.9 -265.3 -140.2
N3 -0.597 -0.339 -0.902 212.1 216.9 99.9
C4 0.184 0.276 0.207 7.6 111.7 -275.2
C5 1.228 -0.580 0.719 108.1 -179.3 174.5
C6 1.308 -1.052 1.995 -57.3 138.5 -230.2
C7 0.821 1.589 -0.334 -249.0 -160.1 -117.7
C8 0.213 2.468 -1.321 -218.6 -71.4 -98.7
O9 1.259 1.580 -1.679 79.1 -20.5 -25.9
H10 -2.680 -2.595 0.467 18.8 30.0 42.8
H11 -1.586 -1.366 1.373 65.3 76.8 301.6
H12 -1.874 -1.792 -1.571 57.9 50.6 100.6
H13 -0.053 -0.304 -1.757 -48.5 -35.7 6.4
H14 -0.450 0.502 0.991 -161.9 72.5 146.9
H15 1.922 -0.896 -0.026 67.4 -27.6 -29.2
H16 0.562 -0.712 2.672 -38.3 1.3 69.3
H17 2.090 -1.674 2.323 66.8 -60.9 30.0
H18 1.418 2.086 0.302 236.9 118.3 225.8
H19 0.416 3.534 -1.394 13.4 -24.7 19.1
H20 -0.766 2.111 -1.740 89.7 67.7 44.6

## CN(C)[C@H]1C=C[C@@H](B(O)O)C=C1

Energy above the relaxed shape: 40.3 kJ/mol

atom x y z Fx Fy Fz
C1 1.104 -0.564 2.174 148.4 165.2 -152.3
N2 -0.021 -0.434 1.255 -0.8 -117.0 1.3
C3 -1.177 -1.017 1.915 -83.4 -67.5 -118.6
C4 -0.267 0.935 0.792 -48.7 54.5 135.4
C5 0.930 1.512 0.142 46.1 -3.7 84.1
C6 1.097 1.360 -1.151 68.5 31.5 -238.6
C7 0.060 0.709 -2.069 -36.0 5.3 150.8
B8 0.418 -0.842 -2.233 11.7 -61.7 -31.6
O9 0.654 -1.303 -3.512 -13.9 52.3 51.3
O10 0.502 -1.721 -1.189 12.6 12.8 -163.5
C11 -1.333 0.857 -1.422 140.1 -4.0 -131.8
C12 -1.440 1.015 -0.118 -267.8 -43.5 112.8
H13 1.266 -1.598 2.407 -9.4 -37.3 31.5
H14 0.980 0.074 3.064 1.7 -30.7 3.0
H15 2.032 -0.203 1.612 -105.3 -46.0 89.8
H16 -2.038 -1.043 1.216 52.3 -7.9 34.1
H17 -0.966 -2.056 2.221 1.6 50.8 -12.4
H18 -1.495 -0.446 2.764 -10.4 42.2 80.7
H19 -0.514 1.525 1.692 7.6 15.1 -0.5
H20 1.678 1.972 0.780 -5.1 5.5 -22.2
H21 1.998 1.760 -1.671 -66.9 -38.0 56.1
H22 0.065 1.178 -3.038 6.3 16.5 -33.9
H23 0.871 -2.231 -3.490 6.5 -34.6 -1.7
H24 0.302 -1.284 -0.364 -17.6 34.9 134.5
H25 -2.160 0.861 -2.114 -25.7 -2.6 17.0
H26 -2.498 1.075 0.352 187.5 8.0 -75.1